**Proton affinity by substituent, computed (gas phase, 298.15 K, machine-learned potential, ±0.03 eV)**

| substituent | molecule | product | proton affinity (eV) |
| --- | --- | --- | --- |
| cyano | N#CCNC(=O)OCCc1ccccc1 | N#CCNC(=[OH+])OCCc1ccccc1 | 8.921 |
| nitro | O=C(NC[N+](=O)[O-])OCCc1ccccc1 | O=[N+]([O-])CNC(=[OH+])OCCc1ccccc1 | 8.935 |
| trifluoromethyl | O=C(NCC(F)(F)F)OCCc1ccccc1 | [OH+]=C(NCC(F)(F)F)OCCc1ccccc1 | 9.052 |
| fluoro | O=C(NCF)OCCc1ccccc1 | [OH+]=C(NCF)OCCc1ccccc1 | 9.058 |
| chloro | O=C(NCCl)OCCc1ccccc1 | [OH+]=C(NCCl)OCCc1ccccc1 | 9.092 |
| bromo | O=C(NCBr)OCCc1ccccc1 | [OH+]=C(NCBr)OCCc1ccccc1 | 9.115 |
| hydroxy | O=C(NCO)OCCc1ccccc1 | OCNC(=[OH+])OCCc1ccccc1 | 9.143 |
| mercapto | O=C(NCS)OCCc1ccccc1 | [OH+]=C(NCS)OCCc1ccccc1 | 9.178 |
| methylsulfonyl | CS(=O)(=O)CNC(=O)OCCc1ccccc1 | CS(=O)(=O)CNC(=[OH+])OCCc1ccccc1 | 9.204 |
| carboxy | O=C(O)CNC(=O)OCCc1ccccc1 | O=C(O)CNC(=[OH+])OCCc1ccccc1 | 9.213 |
| methoxy | COCNC(=O)OCCc1ccccc1 | COCNC(=[OH+])OCCc1ccccc1 | 9.247 |
| formyl | O=CCNC(=O)OCCc1ccccc1 | O=CCNC(=[OH+])OCCc1ccccc1 | 9.253 |
| methylthio | CSCNC(=O)OCCc1ccccc1 | CSCNC(=[OH+])OCCc1ccccc1 | 9.271 |
| isopropyl | CC(C)CNC(=O)OCCc1ccccc1 | CC(C)CNC(=[OH+])OCCc1ccccc1 | 9.274 |
| ethynyl | C#CCNC(=O)OCCc1ccccc1 | C#CCNC(=[OH+])OCCc1ccccc1 | 9.280 |
| acetyl | CC(=O)CNC(=O)OCCc1ccccc1 | CC(=O)CNC(=[OH+])OCCc1ccccc1 | 9.342 |
| tert-butyl | CC(C)(C)CNC(=O)OCCc1ccccc1 | CC(C)(C)CNC(=[OH+])OCCc1ccccc1 | 9.349 |
| acetoxy | CC(=O)OCNC(=O)OCCc1ccccc1 | CC(=O)OCNC(=[OH+])OCCc1ccccc1 | 9.354 |
| H | CNC(=O)OCCc1ccccc1 | CNC(=[OH+])OCCc1ccccc1 | 9.372 |
| methoxycarbonyl | COC(=O)CNC(=O)OCCc1ccccc1 | COC(=O)CNC(=[OH+])OCCc1ccccc1 | 9.385 |
| vinyl | C=CCNC(=O)OCCc1ccccc1 | C=CCNC(=[OH+])OCCc1ccccc1 | 9.388 |
| methyl | CCNC(=O)OCCc1ccccc1 | CCNC(=[OH+])OCCc1ccccc1 | 9.410 |
| cyclopropyl | O=C(NCC1CC1)OCCc1ccccc1 | [OH+]=C(NCC1CC1)OCCc1ccccc1 | 9.443 |
| ethyl | CCCNC(=O)OCCc1ccccc1 | CCCNC(=[OH+])OCCc1ccccc1 | 9.452 |
| hydroxymethyl | O=C(NCCO)OCCc1ccccc1 | OCCNC(=[OH+])OCCc1ccccc1 | 9.527 |
| amino | NCNC(=O)OCCc1ccccc1 | NCNC(=[OH+])OCCc1ccccc1 | 9.552 |
| carbamoyl | NC(=O)CNC(=O)OCCc1ccccc1 | NC(=O)CNC(=[OH+])OCCc1ccccc1 | 9.658 |
| acetamido | CC(=O)NCNC(=O)OCCc1ccccc1 | CC(=O)NCNC(=[OH+])OCCc1ccccc1 | 9.817 |